Bonds broken and formed (calculated, isolated molecules, 298.15 K, bond dissociation enthalpies in kcal/mol, from a machine-learned potential, ±0.5 kcal/mol):

N#CC(O)CCCl + CCl -> C + N#CC(O)CC(Cl)Cl
Broken: H-C in N#CC(O)CCCl 98.3, C-Cl in CCl 83.6
Formed: H-C in C 104.7, C-Cl in N#CC(O)CC(Cl)Cl 79.4
ΔH = 181.9 - 184.1 = -2.2 kcal/mol